## Effects of one substituent (computed, isolated molecules, 298.15 K, ±0.5 kcal/mol)

### Bond dissociation enthalpy

| substituent | molecule | product | bond dissociation enthalpy (kcal/mol) |
| --- | --- | --- | --- |
| propynyl | CC#CCC(=S)OCCl | CC#C[CH]C(=S)OCCl + [H] | 78.5 |
| mercapto | S=C(CS)OCCl | S=C([CH]S)OCCl + [H] | 80.1 |
| 4-chlorophenyl | S=C(Cc1ccc(Cl)cc1)OCCl | S=C([CH]c1ccc(Cl)cc1)OCCl + [H] | 80.6 |
| cyano | N#CCC(=S)OCCl | N#C[CH]C(=S)OCCl + [H] | 84.4 |
| dihydroxyboryl | OB(O)CC(=S)OCCl | OB(O)[CH]C(=S)OCCl + [H] | 88.0 |
| H | CC(=S)OCCl | [CH2]C(=S)OCCl + [H] | 90.4 |

### Deprotonation enthalpy

| substituent | molecule | product | deprotonation enthalpy (kcal/mol) |
| --- | --- | --- | --- |
| carboxymethyl | CS(=O)CC(=O)NCCC(=O)O | CS(=O)CC(=O)[N-]CCC(=O)O | 334.5 |
| trifluoromethoxy | CS(=O)CC(=O)NCOC(F)(F)F | CS(=O)CC(=O)[N-]COC(F)(F)F | 338.8 |
| acetamido | CC(=O)NCNC(=O)CS(C)=O | CC(=O)NC[N-]C(=O)CS(C)=O | 340.4 |
| methoxycarbonyl | COC(=O)CNC(=O)CS(C)=O | COC(=O)C[N-]C(=O)CS(C)=O | 347.1 |
| isopropenyl | C=C(C)CNC(=O)CS(C)=O | C=C(C)C[N-]C(=O)CS(C)=O | 347.2 |
| allyl | C=CCCNC(=O)CS(C)=O | C=CCC[N-]C(=O)CS(C)=O | 349.4 |
| ethyl | CCCNC(=O)CS(C)=O | CCC[N-]C(=O)CS(C)=O | 349.6 |
| H | CNC(=O)CS(C)=O | C[N-]C(=O)CS(C)=O | 350.6 |

| substituent | molecule | product | deprotonation enthalpy (kcal/mol) |
| --- | --- | --- | --- |
| nitro | N#CCNC[N+](=O)[O-] | N#CCN[CH-][N+](=O)[O-] | 344.9 |
| formyl | N#CCNCC=O | N#CCN[CH-]C=O | 350.4 |
| acetyl | CC(=O)CNCC#N | CC(=O)[CH-]NCC#N | 353.4 |
| carboxy | N#CCNCC(=O)O | N#CCN[CH-]C(=O)O | 355.7 |
| methylsulfonyl | CS(=O)(=O)CNCC#N | CS(=O)(=O)[CH-]NCC#N | 357.5 |
| methoxycarbonyl | COC(=O)CNCC#N | COC(=O)[CH-]NCC#N | 359.0 |
| cyano | N#CCNCC#N | N#C[CH-]NCC#N | 361.2 |
| carbamoyl | N#CCNCC(N)=O | N#CCN[CH-]C(N)=O | 362.4 |